# Calculated geometry (gas phase, Å, at the energy minimum)

15
C4H4BN3O2S
C 1.004 0.657 -0.315
C -0.244 0.086 -0.135
N 0.036 -1.175 0.327
O -1.978 1.872 -0.726
C 1.384 -1.296 0.409
N 2.010 -0.203 0.018
H -3.563 0.103 -0.164
C 2.011 -2.491 0.868
O -2.689 -0.273 -0.039
B -1.695 0.613 -0.321
H 1.785 2.808 0.129
H -0.649 -1.873 0.563
S 1.297 2.255 -0.988
N 2.474 -3.481 1.249
H -1.182 2.397 -0.877

Structure: N#Cc1nc(S)c(B(O)O)[nH]1